Geometry and vibrations of CN(C)[C@@H]1CCC=C1C1CCC1, C11H19N (computed, isolated molecules, Å, at the energy minimum)

31
C11H19N
C -0.6488 0.0479 0.1175
H 0.7116 -2.8450 0.8840
N 1.6045 -0.7241 -0.4687
H -2.6922 -0.4920 -0.2315
C -0.5896 1.4684 -0.3043
C 2.8856 -1.1792 0.0346
H 0.1266 1.5705 -1.1237
C 0.5988 -0.6605 0.5954
H 3.2028 -0.5422 0.8592
C -0.2697 2.5491 0.7639
C 0.0574 -2.0103 1.1340
H 0.2311 -1.1755 -1.9789
H 2.8650 -2.2208 0.3903
C -1.8819 2.2468 -0.6283
H -1.3814 -2.8593 -0.2948
H 0.7673 2.8550 0.8847
H -0.7006 4.0863 -0.7299
C -1.3590 -2.1673 0.5518
H -1.8667 4.1490 0.6045
H 0.0016 -1.9612 2.2209
C -1.7020 -0.7736 0.1020
C -1.2328 3.4934 0.0123
H -2.0637 -2.5526 1.2895
C 1.1915 -1.5263 -1.6055
H 1.0704 -0.0905 1.4005
H 1.9300 -1.4230 -2.3994
H -2.1979 2.3029 -1.6677
H 1.1015 -2.5973 -1.3676
H 3.6302 -1.1124 -0.7579
H -0.6790 2.2579 1.7318
H -2.7106 1.8856 -0.0189

Frequencies (harmonic, cm-1): 46, 64, 96, 116, 141, 175, 238, 251, 256, 273, 313, 332, 401, 462, 493, 509, 618, 710, 713, 772, 793, 835, 847, 877, 911, 928, 938, 953, 962, 966, 1014, 1022, 1054, 1061, 1071, 1087, 1122, 1134, 1171, 1185, 1194, 1200, 1227, 1242, 1248, 1256, 1262, 1272, 1282, 1287, 1298, 1310, 1333, 1347, 1392, 1411, 1440, 1468, 1482, 1483, 1490, 1490, 1501, 1507, 1511, 1517, 1524, 1703, 2942, 2947, 3024, 3029, 3042, 3054, 3059, 3060, 3067, 3068, 3073, 3074, 3106, 3113, 3116, 3118, 3124, 3132, 3185
Zero-point energy: 7.682 eV
Entropy at 298.15 K (vibrations below 60 cm^-1 counted as 60): 456.6 J/(mol K)
Rotational constants (GHz): 1.432, 0.647, 0.536